Computed electron affinities of radicals (gas phase, 298.15 K, machine-learned potential, ±0.5 kcal/mol):

radical	anion	electron affinity (kcal/mol)
[NH]Cc1cocc1Cl	[NH-]Cc1cocc1Cl	23.7